## Calculated electron affinities of radicals (gas phase, 298.15 K, machine-learned potential, ±0.5 kcal/mol)

radical,anion,electron affinity (kcal/mol)
C1CC2CSC2CC[N]1,C1CC2CSC2CC[N-]1,24.7
C=CC1CCC(=O)[C](CO)C1,C=CC1CCC(=O)[C-](CO)C1,47.6
C=CC1C[CH]C(=O)C(CO)C1,C=CC1C[CH-]C(=O)C(CO)C1,50.4
C=CC1CCC(=O)C(C[O])C1,C=CC1CCC(=O)C(C[O-])C1,56.2
[CH2]C(=O)c1ccc(C(=O)OC)s1,[CH2-]C(=O)c1ccc(C(=O)OC)s1,56.4
C=C(C)C(O)=CC(=O)[CH]c1cccs1,C=C(C)C(O)=CC(=O)[CH-]c1cccs1,57.6
C#C[CH]S(=O)(=O)NCSC,C#C[CH-]S(=O)(=O)NCSC,58.8
C=C(C)C([O])=CC(=O)Cc1cccs1,C=C(C)C([O-])=CC(=O)Cc1cccs1,71.3
C#CCS(=O)(=O)[N]CSC,C#CCS(=O)(=O)[N-]CSC,79.6
[C]#CCCPc1ccc(C#N)cc1,[C-]#CCCPc1ccc(C#N)cc1,79.8
[NH]C(=O)c1cncc(C(F)(F)F)c1,[NH-]C(=O)c1cncc(C(F)(F)F)c1,82.7
COc1ccc(COC([O])=O)cc1,COc1ccc(COC(=O)[O-])cc1,86.4
[C]#CCS(=O)(=O)NCSC,[C-]#CCS(=O)(=O)NCSC,88.7